Enthalpies of homolysis of CCc1cnccc1S (calculated, gas phase, 298.15 K, from a machine-learned potential, ±0.5 kcal/mol)

bond: radicals formed | enthalpy of homolysis (kcal/mol)
C-C: methyl radical ([CH3]) + [CH2]c1cnccc1S | 77.9
C-C: ethyl radical ([CH2]C) + Sc1[c]cncc1 | 103.7
C-S: CCc1[c]ccnc1 + sulfanyl radical ([SH]) | 88.1
C-H: [CH2]Cc1cnccc1S + hydrogen atom ([H]) | 101.6
C-H: C[CH]c1cnccc1S + hydrogen atom ([H]) | 88.1
C-H: CCc1[c]nccc1S + hydrogen atom ([H]) | 107.0
C-H: CCc1cn[c]cc1S + hydrogen atom ([H]) | 107.5
C-H: CCc1cnc[c]c1S + hydrogen atom ([H]) | 112.9
S-H: CCc1cnccc1[S] + hydrogen atom ([H]) | 83.6